**Calculated torsional energies (isolated molecules, the rest relaxed at each angle, atoms numbered as in the SMILES, hydrogens last, from a machine-learned potential, ±0.4 kJ/mol)**

C[C@@](O)(C#N)c1ccc(F)cc1

| C1-C2-C6-C7 angle (degrees) | torsional energy (kJ/mol) |
| --- | --- |
| -150 | 7 |
| -120 | 2 |
| -90 | 0 |
| -60 | 1 |
| -30 | 5 |
| 0 | 5 |
| 30 | 7 |
| 60 | 3 |
| 90 | 0 |
| 120 | 1 |
| 150 | 5 |
| 180 | 6 |

C[C@@H](F)CC#N

| C1-C2-C4-C5 angle (degrees) | torsional energy (kJ/mol) |
| --- | --- |
| -150 | 13 |
| -120 | 24 |
| -90 | 14 |
| -60 | 3 |
| -30 | 7 |
| 0 | 15 |
| 30 | 9 |
| 60 | 0 |
| 90 | 5 |
| 120 | 14 |
| 150 | 9 |
| 180 | 4 |

ClC[C@@H]1CSCS1

| Cl1-C2-C3-C4 angle (degrees) | torsional energy (kJ/mol) |
| --- | --- |
| -150 | 15 |
| -120 | 21 |
| -90 | 7 |
| -60 | 0 |
| -30 | 16 |
| 0 | 26 |
| 30 | 16 |
| 60 | 10 |
| 90 | 18 |
| 120 | 29 |
| 150 | 19 |
| 180 | 8 |

CC(C)(C)[C@@H]1CCOC1=O

| C1-C2-C5-C6 angle (degrees) | torsional energy (kJ/mol) |
| --- | --- |
| -150 | 8 |
| -120 | 29 |
| -90 | 19 |
| -60 | 1 |
| -30 | 8 |
| 0 | 29 |
| 30 | 18 |
| 60 | 1 |
| 90 | 8 |
| 120 | 29 |
| 150 | 19 |
| 180 | 1 |